Enthalpies of homolysis of OCCc1ncco1, calculated (gas phase, 298.15 K, from a machine-learned potential, ±0.02 eV)

bond: radicals formed, enthalpy of homolysis (eV)
C-H: OCCc1nc[c]o1 + [H] (hydrogen atom), 5.276
C-H: OCCc1n[c]co1 + [H] (hydrogen atom), 5.180
C-C: [CH2]CO + [c]1ncco1, 5.026
O-H: [O]CCc1ncco1 + [H] (hydrogen atom), 4.679
C-O: [OH] (hydroxyl radical) + [CH2]Cc1ncco1, 4.252
C-H: O[CH]Cc1ncco1 + [H] (hydrogen atom), 4.120
C-H: OC[CH]c1ncco1 + [H] (hydrogen atom), 3.900
C-C: [CH2]O + [CH2]c1ncco1, 3.374